# Calculated bond lengths and angles of CP(C)C(=S)CC=O (isolated molecules, atoms numbered as in the SMILES, hydrogens last)

bond	length (Å)
C1-P2	1.823
P2-C3	1.840
P2-C4	1.813
C4=S5	1.630
C4-C6	1.512
C6-C7	1.518
C7=O8	1.204
C1-H9	1.090
C1-H10	1.090
C1-H11	1.087
C3-H12	1.090
C3-H13	1.088
C3-H14	1.089
C6-H15	1.089
C6-H16	1.091
C7-H17	1.103

angle	value (degrees)
C1-P2-C3	101.4
C1-P2-C4	102.8
C3-P2-C4	100.4
P2-C4-S5	124.3
P2-C4-C6	115.0
S5-C4-C6	120.7
C4-C6-C7	108.9
C6-C7-O8	123.6